## Reaction enthalpies from bond strengths (computed, gas phase, 298.15 K, bond dissociation enthalpies in kJ/mol, ±2 kJ/mol)

COC(=O)CC(=O)C=CCO + S (hydrogen sulfide) → COC(=O)CS + O=CC=CCO
Broken: C-C in COC(=O)CC(=O)C=CCO 327, S-H in S (hydrogen sulfide) 380
Formed: C-S in COC(=O)CS 289, C-H in O=CC=CCO 378
ΔH = 707 - 667 = 40 kJ/mol

CCC1CC(=O)NC1=O + OO (hydrogen peroxide) → O (water) + CC(O)C1CC(=O)NC1=O
Broken: H-C in CCC1CC(=O)NC1=O 416, O-O in OO (hydrogen peroxide) 210
Formed: H-O in O (water) 496, C-O in CC(O)C1CC(=O)NC1=O 410
ΔH = 626 - 906 = -280 kJ/mol

CC(C)(C)N1CCN(Cc2ccccc2)CC1 + BrBr (bromine) → CC(C)(C)N1CCN(Br)CC1 + BrCc1ccccc1
Broken: N-C in CC(C)(C)N1CCN(Cc2ccccc2)CC1 293, Br-Br in BrBr (bromine) 192
Formed: N-Br in CC(C)(C)N1CCN(Br)CC1 205, C-Br in BrCc1ccccc1 245
ΔH = 485 - 450 = 35 kJ/mol